## Isomers of C15H19N (calculated, isolated molecules, 298.15 K, ±0.3 kcal/mol)

isomer: enthalpy above the lowest of these (kcal/mol)
Cc1ccc([C@H]2C=C[C@@H](N(C)C)C=C2)cc1: 0.0
Cc1ccc([C@H]2C=C[C@H](N(C)C)C=C2)cc1: 0.2